## Deprotonation enthalpies (computed, isolated molecules, 298.15 K, ±1.9 kJ/mol)

### CSc1ccc(S)[nH]1

ion formed,atom,deprotonation enthalpy (kJ/mol)
CSc1ccc([S-])[nH]1,S,1395
CSc1ccc(S)[n-]1,N,1445

### NC=CC=CBr

ion formed,atom,deprotonation enthalpy (kJ/mol)
[NH-]C=CC=CBr,N,1483

### C=CCCC(N)=O

ion formed,atom,deprotonation enthalpy (kJ/mol)
C=CCCC([NH-])=O,N,1501
C=CC[CH-]C(N)=O,C,1556

### CC(N)CCC(F)(F)F

ion formed,atom,deprotonation enthalpy (kJ/mol)
CC([NH-])CCC(F)(F)F,N,1610

### C#CC(N)C(=O)NCO

ion formed,atom,deprotonation enthalpy (kJ/mol)
C#CC(N)C(=O)[N-]CO,N,1453
C#C[C-](N)C(=O)NCO,C,1460
C#CC(N)C(=O)NC[O-],O,1509
[C-]#CC(N)C(=O)NCO,C,1513
C#CC([NH-])C(=O)NCO,N,1547

### C#CCC=C=C

ion formed,atom,deprotonation enthalpy (kJ/mol)
[C-]#CCC=C=C,C,1581